## Bonds broken and formed (computed, gas phase, 298.15 K, bond dissociation enthalpies in kJ/mol, ±2 kJ/mol)

C=CCC(=O)N(C)C[N+](=O)[O-] + ClCl -> CN(C[N+](=O)[O-])C(=O)CCl + C=CCl: ΔH -73.4 kJ/mol
  broken: C-C in C=CCC(=O)N(C)C[N+](=O)[O-] 404.5, Cl-Cl in ClCl 242.0
  formed: C-Cl in CN(C[N+](=O)[O-])C(=O)CCl 323.9, C-Cl in C=CCl 396.0